Proton affinities (calculated, gas phase, 298.15 K, machine-learned potential, ±0.5 kcal/mol):

NCc1ccc(-c2ccccc2)cc1F

ion formed: atom | proton affinity (kcal/mol)
- [NH3+]Cc1ccc(-c2ccccc2)cc1F: N | 222.5

NCc1ccc(C(=O)O)cc1C(F)(F)F

- [NH3+]Cc1ccc(C(=O)O)cc1C(F)(F)F: N | 217.0
- NCc1ccc(C(O)=[OH+])cc1C(F)(F)F: O | 196.1

NCc1ccc(C(F)(F)F)cc1C=O

- [NH3+]Cc1ccc(C(F)(F)F)cc1C=O: N | 223.9

NCc1ccc(O)c(CO)c1

- [NH3+]Cc1ccc(O)c(CO)c1: N | 221.9
- NCc1ccc(O)c(C[OH2+])c1: O | 200.4

Nc1ccc(-c2ccccc2)c(S)c1

- [NH3+]c1ccc(-c2ccccc2)c(S)c1: N | 211.4
- Nc1ccc(-c2ccccc2)c([SH2+])c1: S | 198.5

Nc1ccc(Br)c(S)c1

- [NH3+]c1ccc(Br)c(S)c1: N | 206.3
- Nc1ccc(Br)c([SH2+])c1: S | 192.0

Nc1ccc(C=O)c(O)c1

- Nc1ccc(C=[OH+])c(O)c1: O | 214.8
- [NH3+]c1ccc(C=O)c(O)c1: N | 202.5

Nc1ccc(Cc2ccccc2)cc1N

- Nc1ccc(Cc2ccccc2)cc1[NH3+]: N | 219.8
- Nc1cc(Cc2ccccc2)ccc1[NH3+]: N | 219.3

Nc1ccc(S)cc1C1CC1

- [NH3+]c1ccc(S)cc1C1CC1: N | 214.8
- Nc1ccc([SH2+])cc1C1CC1: S | 199.7

Nc1ccc(S)cc1N

- Nc1cc(S)ccc1[NH3+]: N | 215.6
- Nc1ccc(S)cc1[NH3+]: N | 215.2
- Nc1ccc([SH2+])cc1N: S | 198.1

O=Cc1cc(Br)ccc1S

- [OH+]=Cc1cc(Br)ccc1S: O | 197.5

O=Cc1ccc(C=O)c([N+](=O)[O-])c1

- O=Cc1ccc(C=[OH+])c([N+](=O)[O-])c1: O | 194.6
- O=Cc1ccc(C=[OH+])cc1[N+](=O)[O-]: O | 185.6